# Reaction energies (computed, isolated molecules, 298.15 K, ±0.7 kcal/mol)

reaction	ΔH (kcal/mol)
CC(=O)Oc1ccc(Cl)s1 + ClCl ⇌ CC(=O)Oc1cc(Cl)c(Cl)s1 + Cl	-26.8
CC(=O)Oc1ccc(Cl)s1 + O ⇌ CC(=O)O + Oc1ccc(Cl)s1	-1.6
CC(C)(C)COC(=S)CC#N + ClCl ⇌ CC(C)(C)COC(=S)C(Cl)C#N + Cl	-21.1
CC(C)(C)COC(=S)CC#N + C ⇌ CC(C)(C)COC=S + CCC#N	5.0
C=CCC=CCC=C + ClCl ⇌ C=CCC=CC(Cl)C=C + Cl	-29.7
C=CCC=CCC=C + O ⇌ C=CCC=CCC(C)O	-14.1
CC(=O)Nc1ncno1 + O[N+](=O)[O-] ⇌ CC(=O)Nc1nc([N+](=O)[O-])no1 + O	-17.6
CC(=O)Nc1ncno1 + C ⇌ CC + O=CNc1ncno1	8.9
O=C(O)C1CC(=O)N(F)C1 + CO ⇌ COC(=O)C1CC(=O)N(F)C1 + O	-5.4
O=C(O)C1CC(=O)N(F)C1 + ClCl ⇌ O=C1CC(Cl)(C(=O)O)CN1F + Cl	-24.5
CC(=O)c1ncccc1S + O ⇌ CC(O)(O)c1ncccc1S	-4.7
CC(=O)c1ncccc1S + C ⇌ CC=O + Cc1ncccc1S	9.6